## Tautomeric equilibria (computed, gas phase, 298.15 K, ±1.7 to 4 kJ/mol)

tautomer A,tautomer B,ΔH (A to B) (kJ/mol),ΔG (A to B) (kJ/mol),B at equilibrium (%)
c1ncc2cc[nH]c2n1,c1cc2c[nH]cnc-2n1,70.8,70.9,<1
c1ncc2cc[nH]c2n1,c1cc2cnc[nH]c-2n1,53.7,53.9,<1
c1ncc2cn[nH]c2n1,c1ncc2c[nH]nc2n1,30.7,31.2,<1
c1ncc2cn[nH]c2n1,c1ncc2cnnc-2[nH]1,75.8,75.5,<1
c1ncc2cn[nH]c2n1,c1nc2nncc-2c[nH]1,92.0,91.6,<1
c1ncc2n[nH]nc2n1,c1ncc2nnnc-2[nH]1,46.8,46.0,<1
c1ncc2n[nH]nc2n1,c1ncc2[nH]nnc2n1,3.8,3.1,22
c1ncc2n[nH]nc2n1,c1nc2nnnc-2c[nH]1,59.9,59.1,<1
c1ncc2n[nH]nc2n1,c1ncc2nn[nH]c2n1,-12.6,-13.2,>99
c1ncc2nc(CCCC34CCCC3OCC4)ncc2n1,C1=NC(=CCCC23CCCC2OCC3)Nc2cncnc21,61.8,62.9,<1
c1ncc2nc(CCCC34CCCC3OCC4)ncc2n1,C(CCC12CCCC1OCC2)=C1N=c2cncnc2=CN1,128.5,125.4,<1